Isomers, computed (gas phase, 298.15 K)

**C2H5BBrNO2 (±0.007 eV)**

isomer,ΔH relative to the lowest isomer listed (eV)
OB(O)C/N=C/Br,0.124
OB(O)C/N=C\Br,0.000

**C12H14ClNO (±0.011 eV)**

isomer,ΔH relative to the lowest isomer listed (eV)
NC[C@@H]1CC[C@H](c2ccc(Cl)cc2)C1=O,0.021
NC[C@@H]1CC[C@@H](c2ccc(Cl)cc2)C1=O,0.000

**C11H13F3N2O (±0.012 eV)**

isomer,ΔH relative to the lowest isomer listed (eV)
Cc1ccc(O[C@@H]2CN[C@H](C(F)(F)F)C2)cn1,0.080
Cc1ccc(O[C@@H]2CN[C@@H](C(F)(F)F)C2)cn1,0.000

**C12H13N3O (±0.03 eV)**

isomer,ΔH relative to the lowest isomer listed (eV)
c1cc(OC2CCCC2)c2ncncc2n1,1.098
CNc1ccccc1C(=O)Nc1ccc[nH]1,0.418
CC(=O)Nc1ccc(-c2ccc(N)cc2)[nH]1,0.019
CN(C)c1ccc2ccc(C(N)=O)cc2n1,0.000

**C8H11NO2 (±0.009 eV)**

isomer,ΔH relative to the lowest isomer listed (eV)
N#C[C@H]1CC[C@@H](C(=O)O)CC1,0.007
N#C[C@H]1CC[C@H](C(=O)O)CC1,0.000

**C14H15NO (±0.011 eV)**

isomer,ΔH relative to the lowest isomer listed (eV)
N#Cc1ccc([C@@H]2CC[C@@H]([C@@H]3CO3)C2)cc1,0.045
N#Cc1ccc([C@@H]2CC[C@@H]([C@H]3CO3)C2)cc1,0.037
N#Cc1ccc([C@@H]2CC[C@H]([C@@H]3CO3)C2)cc1,0.033
N#Cc1ccc([C@@H]2CC[C@H]([C@H]3CO3)C2)cc1,0.000

**C13H16F3N5OS (±0.014 eV)**

isomer,ΔH relative to the lowest isomer listed (eV)
Nc1nnc(OC(F)(F)F)nc1/N=C\[C@@]12CCCC[C@H]1CSC2,0.217
Nc1nnc(OC(F)(F)F)nc1/N=C\[C@@]12CCCC[C@@H]1CSC2,0.182
Nc1nnc(OC(F)(F)F)nc1/N=C/[C@@]12CCCC[C@H]1CSC2,0.015
Nc1nnc(OC(F)(F)F)nc1/N=C/[C@@]12CCCC[C@@H]1CSC2,0.000

**C6H11NO3 (±0.009 eV)**

isomer,ΔH relative to the lowest isomer listed (eV)
CC(C)/C=C\OC[N+](=O)[O-],0.015
CC(C)/C=C/OC[N+](=O)[O-],0.000